**Bond dissociation enthalpies of NCC=CCO[N+](=O)[O-], calculated (isolated molecules, 298.15 K, from a machine-learned potential, ±0.5 kcal/mol)**

bond: radicals formed; bond dissociation enthalpy (kcal/mol)
- C-H: NCC=[C]CO[N+](=O)[O-] + [H]; 110.5
- C-H: NC[C]=CCO[N+](=O)[O-] + [H]; 109.0
- C-C: [CH]=CCN + [CH2]O[N+](=O)[O-]; 101.4
- N-H: [NH]CC=CCO[N+](=O)[O-] + [H]; 100.6
- C-C: [CH2]N + [CH]=CCO[N+](=O)[O-]; 95.0
- C-H: NCC=C[CH]O[N+](=O)[O-] + [H]; 85.6
- C-H: N[CH]C=CCO[N+](=O)[O-] + [H]; 76.7
- C-N: [NH2] + [CH2]C=CCO[N+](=O)[O-]; 71.1
- C-O: [CH2]C=CCN + [O][N+](=O)[O-]; 68.3
- N-O: NCC=CC[O] + O=[N+][O-]; 42.0